Computed acidities (gas phase, 298.15 K, ±3 kJ/mol):

CC(C)(C)c1ncccc1CO

ion formed: atom, deprotonation enthalpy (kJ/mol)
- CC(C)(C)c1ncccc1C[O-]: O, 1519

CC(C)c1cccc(C=CC[N+](=O)[O-])c1

- CC(C)c1cccc(C=C[CH-][N+](=O)[O-])c1: C, 1406

O=S1(=O)CCC=C1c1ccc(C(F)(F)F)cc1

- O=S1(=O)[CH-]CC=C1c1ccc(C(F)(F)F)cc1: C, 1518